Isomers (computed, isolated molecules, 298.15 K):

**C5H8N2OSi (±0.8 kJ/mol)**

{"isomer": "N#CC[C@@H]1C(=O)N[C@@H]1[SiH3]", "delta_h_relative_to_the_lowest_isomer_listed_kj_per_mol": 4}
{"isomer": "N#CC[C@@H]1C(=O)N[C@H]1[SiH3]", "delta_h_relative_to_the_lowest_isomer_listed_kj_per_mol": 0}

**C8H5N7OS (±3 kJ/mol)**

{"isomer": "O=C(Nc1ccc2n[nH]nc2c1)c1nnns1", "delta_h_relative_to_the_lowest_isomer_listed_kj_per_mol": 70}
{"isomer": "O=C(Nc1cnc2ccsc2n1)n1ncnn1", "delta_h_relative_to_the_lowest_isomer_listed_kj_per_mol": 0}

**C17H26N2O (±1.3 kJ/mol)**

{"isomer": "O=C(N[C@@H]1CC[C@@H]2N[C@@H]21)[C@]12CC[C@@H]1C[C@H]1CCC[C@H]1C2", "delta_h_relative_to_the_lowest_isomer_listed_kj_per_mol": 43}
{"isomer": "O=C(N[C@@H]1CC[C@@H]2N[C@@H]21)[C@]12CC[C@@H]1C[C@@H]1CCC[C@H]1C2", "delta_h_relative_to_the_lowest_isomer_listed_kj_per_mol": 40}
{"isomer": "O=C(N[C@@H]1CC[C@@H]2N[C@@H]21)[C@@]12CC[C@@H]1C[C@@H]1CCC[C@@H]1C2", "delta_h_relative_to_the_lowest_isomer_listed_kj_per_mol": 4}
{"isomer": "O=C(N[C@@H]1CC[C@@H]2N[C@@H]21)[C@]12CC[C@H]1C[C@@H]1CCC[C@H]1C2", "delta_h_relative_to_the_lowest_isomer_listed_kj_per_mol": 0}